**Reaction enthalpies from bond strengths, calculated (isolated molecules, 298.15 K, bond dissociation enthalpies in kcal/mol, from a machine-learned potential, ±0.6 kcal/mol)**

CC(=O)Nc1cccc(NCS)c1 + hydrogen, [H][H] → SCNc1ccccc1 + acetamide, CC(N)=O
Broken: C-N in CC(=O)Nc1cccc(NCS)c1 110.3, H-H in hydrogen, [H][H] 104.1
Formed: C-H in SCNc1ccccc1 112.5, N-H in acetamide, CC(N)=O 111.6
ΔH = 214.4 - 224.1 = -9.7 kcal/mol